Electron affinities of radicals, computed (gas phase, 298.15 K, from a machine-learned potential, ±2 kJ/mol)

| radical | anion | electron affinity (kJ/mol) |
| --- | --- | --- |
| [N-]=[N+]=NC(=O)c1ccc([S])cc1 | [N-]=[N+]=NC(=O)c1ccc([S-])cc1 | 293 |